# Vibrations, computed (isolated molecules, harmonic)

## CN(CF)C(=O)CCl, C4H7ClFNO

Harmonic vibrations (cm^-1): 71, 74, 94, 98, 135, 219, 309, 418, 468, 484, 600, 691, 785, 813, 950, 992, 1002, 1084, 1139, 1156, 1218, 1290, 1302, 1352, 1422, 1441, 1472, 1488, 1497, 1527, 1545, 1752, 3057, 3105, 3108, 3134, 3168, 3177, 3190
Zero-point energy: 3.151 eV
Entropy at 298.15 K (vibrations below 60 cm^-1 counted as 60): 400.0 J/(mol K)
Rotational constants (GHz): 2.160, 1.240, 0.946

## CN(CF)C(=O)CF, C4H7F2NO

Harmonic vibrations (cm^-1): 75, 89, 99, 109, 163, 239, 322, 410, 483, 490, 607, 720, 779, 992, 998, 1030, 1079, 1087, 1156, 1198, 1268, 1302, 1341, 1397, 1426, 1446, 1477, 1497, 1506, 1528, 1545, 1750, 3056, 3070, 3106, 3133, 3160, 3172, 3200
Zero-point energy: 3.193 eV
Entropy at 298.15 K (vibrations below 60 cm^-1 counted as 60): 388.8 J/(mol K)
Rotational constants (GHz): 2.375, 1.794, 1.228

## CN(CF)C(=O)CN, C4H9FN2O

Harmonic vibrations (cm^-1): 65, 85, 94, 103, 151, 217, 238, 345, 399, 477, 500, 583, 664, 812, 934, 945, 973, 990, 1078, 1131, 1156, 1179, 1192, 1279, 1350, 1361, 1410, 1424, 1436, 1467, 1482, 1496, 1528, 1538, 1683, 1753, 3046, 3052, 3095, 3101, 3128, 3168, 3170, 3508, 3581
Zero-point energy: 3.866 eV
Entropy at 298.15 K (vibrations below 60 cm^-1 counted as 60): 401.0 J/(mol K)
Rotational constants (GHz): 2.951, 1.477, 1.084

## CN(CF)C(=O)CP(C)C, C6H13FNOP

Harmonic vibrations (cm^-1): 25, 40, 69, 81, 91, 126, 171, 188, 202, 221, 266, 279, 338, 438, 472, 488, 593, 670, 700, 732, 775, 783, 823, 848, 907, 951, 970, 983, 1000, 1079, 1104, 1159, 1208, 1217, 1291, 1320, 1336, 1343, 1418, 1431, 1456, 1463, 1466, 1474, 1476, 1481, 1505, 1530, 1542, 1735, 3027, 3031, 3048, 3061, 3100, 3117, 3118, 3120, 3123, 3127, 3133, 3170, 3179
Zero-point energy: 5.184 eV
Entropy at 298.15 K (vibrations below 60 cm^-1 counted as 60): 476.8 J/(mol K)
Rotational constants (GHz): 1.709, 0.706, 0.576

## CN(CF)C(=O)Cc1ccc(N)cc1, C10H13FN2O

Harmonic vibrations (cm^-1): 15, 28, 48, 59, 85, 104, 143, 175, 263, 277, 310, 342, 397, 416, 427, 453, 473, 494, 516, 619, 630, 656, 711, 722, 790, 818, 834, 841, 867, 948, 964, 979, 986, 1002, 1035, 1082, 1093, 1136, 1146, 1161, 1202, 1222, 1233, 1294, 1302, 1309, 1342, 1348, 1363, 1422, 1435, 1462, 1475, 1492, 1509, 1529, 1541, 1559, 1632, 1658, 1676, 1740, 3046, 3065, 3096, 3113, 3117, 3163, 3169, 3172, 3181, 3181, 3185, 3568, 3671
Zero-point energy: 6.045 eV
Entropy at 298.15 K (vibrations below 60 cm^-1 counted as 60): 498.4 J/(mol K)
Rotational constants (GHz): 1.278, 0.372, 0.338